## Calculated electron affinities of radicals (gas phase, 298.15 K, machine-learned potential, ±0.02 eV)

radical: anion; electron affinity (eV)
C[CH]C(=O)C=CCC(F)(F)F: C[CH-]C(=O)C=CCC(F)(F)F; 2.150
CCC(=O)C=C[CH]C(N)=O: CCC(=O)C=C[CH-]C(N)=O; 2.422
CCC(=O)C=CCC([NH])=O: CCC(=O)C=CCC([NH-])=O; 3.275
C[CH]C(=O)C=CCC1CC1: C[CH-]C(=O)C=CCC1CC1; 1.822
C[CH]C(=O)C=CCNC(C)=O: C[CH-]C(=O)C=CCNC(C)=O; 2.498
CCC(=O)C=CC[N]C(C)=O: CCC(=O)C=CC[N-]C(C)=O; 3.149
[CH2]C(=O)NCC=CC(=O)CC: [CH2-]C(=O)NCC=CC(=O)CC; 1.902
C[CH]C(=O)C=CCOC: C[CH-]C(=O)C=CCOC; 1.902
C[CH]C(=O)C=CCS: C[CH-]C(=O)C=CCS; 1.975
CCC(=O)C=CC[S]: CCC(=O)C=CC[S-]; 2.550
CCC=CC(=O)[CH]Br: CCC=CC(=O)[CH-]Br; 2.117
CCC=CC(=O)[CH]C(=O)O: CCC=CC(=O)[CH-]C(=O)O; 3.267
CCC=CC(=O)CC([O])=O: CCC=CC(=O)CC(=O)[O-]; 3.794
CCC=CC(=O)[CH]C(C)(C)C: CCC=CC(=O)[CH-]C(C)(C)C; 1.987